Reaction energies, computed (gas phase, 298.15 K, machine-learned potential, ±3 kJ/mol)

reaction	heat of reaction (kJ/mol)	ΔG (kJ/mol)
NC1CCN(N)C(=O)C1 + ClCl ⇌ NC1CC(=O)N(N)CC1Cl + Cl	-127.5	-124.9
NC1CCN(N)C(=O)C1 + ClCl ⇌ NC1CC(=O)N(N)C(Cl)C1 + Cl	-138.1	-135.1
O=C(O)C1C2C(CF)C12 + C ⇌ CC1C2C(C(=O)O)C12 + CF	17.3	12.7
O=C(O)C1C2C(CF)C12 + [H][H] ⇌ O=C(O)C1CC1CCF	-205.9	-170.8
O=C(O)c1csc(F)n1 ⇌ Fc1nccs1 + O=C=O	-23.9	-69.1
O=C(O)c1csc(F)n1 + O[N+](=O)[O-] ⇌ O=C(O)c1nc(F)sc1[N+](=O)[O-] + O	-64.6	-60.3
c1cc2c(o1)CCO2 + ClCl ⇌ ClC1Cc2occc2O1 + Cl	-131.9	-129.5
CSC1CCC1 + [H][H] ⇌ CCC(C)SC	-146.2	-115.5
CSC1CCC1 + OO ⇌ CS(=O)C1CCC1 + O	-224.8	-217.0
CO[SiH2][SiH3] + ClCl ⇌ [SiH3][SiH2]OCCl + Cl	-132.8	-127.5
c1cc2nnoc2cn1 + O[N+](=O)[O-] ⇌ O=[N+]([O-])c1nccc2nnoc12 + O	-96.4	-91.1
c1cc2nnoc2cn1 + O[N+](=O)[O-] ⇌ O=[N+]([O-])c1cc2nnoc2cn1 + O	-110.3	-105.1
NCc1ccon1 + ClCl ⇌ NCc1cc(Cl)on1 + Cl	-109.7	-107.8